**Bonds broken and formed, computed (isolated molecules, 298.15 K, bond dissociation enthalpies in kcal/mol, ±0.5 kcal/mol)**

N#CCCC(=O)CO + C (methane) → CCC(=O)CO + CC#N (acetonitrile)
Broken: C-C in N#CCCC(=O)CO 76.8, C-H in C (methane) 104.7
Formed: C-C in CCC(=O)CO 84.5, C-H in CC#N (acetonitrile) 96.3
ΔH = 181.5 - 180.8 = 0.7 kcal/mol

C=CC(Cl)OC=N + Cl (hydrogen chloride) → N=CCl + C=CC(O)Cl
Broken: C-O in C=CC(Cl)OC=N 96.8, Cl-H in Cl (hydrogen chloride) 103.0
Formed: C-Cl in N=CCl 86.3, O-H in C=CC(O)Cl 107.2
ΔH = 199.8 - 193.5 = 6.3 kcal/mol

CC(C)c1cc(-c2ccccc2)no1 + Cl (hydrogen chloride) → Clc1cc(-c2ccccc2)no1 + CCC (propane)
Broken: C-C in CC(C)c1cc(-c2ccccc2)no1 110.1, Cl-H in Cl (hydrogen chloride) 103.0
Formed: C-Cl in Clc1cc(-c2ccccc2)no1 99.6, C-H in CCC (propane) 98.4
ΔH = 213.1 - 198.0 = 15.1 kcal/mol